## Computed reaction thermochemistry (gas phase, 298.15 K, ±0.8 kcal/mol)

reaction: reaction enthalpy (kcal/mol) | ΔG (kcal/mol)
O=C(C=CCCl)CO + methane, C → CC=CC(=O)CO + chloromethane, CCl: 2.0 | 0.6
O=C(C=CCCl)CO + 1,3-butadiene, C=CC=C → O=C(CO)C1CC=CCC1CCl: -38.8 | -23.1
O=C(C=CCCl)CO + hydrogen bromide, Br → O=C(CO)C(Br)CCCl: -12.6 | -1.4
O=C(C=CCCl)CO + hydrogen cyanide, C#N → N#CC(O)(C=CCCl)CO: -8.4 | 2.9
O=C(C=CCCl)CO + water, O → O=C(CO)CC(O)CCl: -12.1 | -0.5
O=C(C=CCCl)CO + methanol, CO → COC(O)(C=CCCl)CO: -6.0 | 7.0
O=C(C=CCCl)CO + hydrogen chloride, Cl → O=C(CO)CC(Cl)CCl: -13.8 | -2.7
O=C(C=CCCl)CO + hydrogen chloride, Cl → O=C(CO)C(Cl)CCCl: -12.1 | -0.7
OC(O)(Cc1ccccc1)c1ccncc1 + nitric acid, O[N+](=O)[O-] → O=[N+]([O-])c1cccc(CC(O)(O)c2ccncc2)c1 + water, O: -30.0 | -28.2
OC(O)(Cc1ccccc1)c1ccncc1 + methane, C → ethylbenzene, CCc1ccccc1 + OC(O)c1ccncc1: 9.9 | 6.6
OC(O)(Cc1ccccc1)c1ccncc1 → OC(=Cc1ccccc1)c1ccncc1 + water, O: 12.2 | 0.7
OC(O)(Cc1ccccc1)c1ccncc1 + chlorine, ClCl → OC(O)(Cc1ccccc1Cl)c1ccncc1 + hydrogen chloride, Cl: -29.8 | -28.6
OC(O)(Cc1ccccc1)c1ccncc1 + nitric acid, O[N+](=O)[O-] → O=[N+]([O-])c1cnccc1C(O)(O)Cc1ccccc1 + water, O: -24.7 | -22.6
OC(O)(Cc1ccccc1)c1ccncc1 + chlorine, ClCl → OC(O)(c1ccncc1)C(Cl)c1ccccc1 + hydrogen chloride, Cl: -28.2 | -27.2
OC(O)(Cc1ccccc1)c1ccncc1 + chlorine, ClCl → OC(O)(Cc1cccc(Cl)c1)c1ccncc1 + hydrogen chloride, Cl: -29.3 | -28.6
OC(O)(Cc1ccccc1)c1ccncc1 + methane, C → Cc1ccncc1 + OC(O)Cc1ccccc1: 6.1 | 2.6
N#Cc1ccc(C#N)o1 + chlorine, ClCl → N#Cc1cc(Cl)c(C#N)o1 + hydrogen chloride, Cl: -23.9 | -23.9
N#Cc1ccc(C#N)o1 + methane, C → hydrogen cyanide, C#N + Cc1ccc(C#N)o1: 0.3 | -0.8
N#Cc1ccc(C#N)o1 + water, O → N#Cc1ccc(C(N)=O)o1: -24.0 | -13.3
N#Cc1ccc(C#N)o1 + nitric acid, O[N+](=O)[O-] → N#Cc1cc([N+](=O)[O-])c(C#N)o1 + water, O: -19.4 | -18.7
COC(=O)C1CCCC1c1ccccc1 + methane, C → CC1CCCC1c1ccccc1 + methyl formate, COC=O: 9.2 | 7.0
COC(=O)C1CCCC1c1ccccc1 + nitric acid, O[N+](=O)[O-] → COC(=O)C1CCCC1c1cccc([N+](=O)[O-])c1 + water, O: -31.2 | -29.4
COC(=O)C1CCCC1c1ccccc1 + chlorine, ClCl → COC(=O)C1C(Cl)CCC1c1ccccc1 + hydrogen chloride, Cl: -31.2 | -29.7
COC(=O)C1CCCC1c1ccccc1 + nitric acid, O[N+](=O)[O-] → COC(=O)C1CCCC1c1ccc([N+](=O)[O-])cc1 + water, O: -31.1 | -29.3
COC(=O)C1CCCC1c1ccccc1 + water, O → methanol, CO + O=C(O)C1CCCC1c1ccccc1: 5.2 | 4.4
COC(=O)C1CCCC1c1ccccc1 + chlorine, ClCl → COC(=O)C1CCCC1(Cl)c1ccccc1 + hydrogen chloride, Cl: -30.4 | -28.9
COC(=O)C1CCCC1c1ccccc1 + chlorine, ClCl → COC(=O)C1CCCC1c1ccc(Cl)cc1 + hydrogen chloride, Cl: -29.5 | -28.9
COC(=O)C1CCCC1c1ccccc1 + chlorine, ClCl → COC(=O)C1CCCC1c1cccc(Cl)c1 + hydrogen chloride, Cl: -29.8 | -29.0